# Vibrations (calculated, isolated molecules, harmonic)

## O=Cc1ccc2ccc(C(F)(F)F)cc2n1, C11H6F3NO

Vibrational wavenumbers, cm⁻¹: 22, 65, 92, 119, 154, 201, 201, 268, 288, 340, 368, 401, 421, 453, 489, 535, 581, 602, 621, 631, 639, 694, 753, 778, 799, 800, 818, 872, 934, 951, 970, 984, 1006, 1021, 1080, 1136, 1166, 1180, 1202, 1229, 1251, 1275, 1322, 1347, 1371, 1387, 1423, 1475, 1485, 1552, 1613, 1643, 1682, 1762, 2988, 3187, 3188, 3208, 3220, 3225
Zero-point energy: 392 kJ/mol
Entropy at 298.15 K (vibrations below 60 cm^-1 counted as 60): 465.6 J/(mol K)
Rotational constants (GHz): 1.423, 0.255, 0.225

## C#C[C@@H]1c2c(cccc2NO)CC[C@@H]1/C=N/OC#CBr, C15H13BrN2O2

Vibrational wavenumbers, cm⁻¹: 11, 25, 52, 59, 71, 100, 115, 150, 153, 165, 172, 190, 209, 218, 239, 287, 304, 323, 334, 365, 380, 398, 410, 437, 464, 491, 533, 542, 542, 593, 622, 643, 669, 672, 682, 716, 740, 785, 818, 834, 848, 895, 903, 908, 942, 974, 989, 1008, 1035, 1066, 1087, 1097, 1134, 1148, 1175, 1187, 1196, 1216, 1230, 1266, 1277, 1297, 1311, 1325, 1348, 1351, 1374, 1380, 1392, 1402, 1472, 1487, 1501, 1506, 1530, 1640, 1652, 1686, 2162, 2325, 3024, 3032, 3037, 3061, 3080, 3094, 3137, 3175, 3196, 3237, 3456, 3490, 3827
Zero-point energy: 652 kJ/mol
Entropy at 298.15 K (vibrations below 60 cm^-1 counted as 60): 605.9 J/(mol K)
Rotational constants (GHz): 0.573, 0.077, 0.074

## C=C(CO/C=C\c1ccc(C)cc1)C(F)F, C13H14F2O

Vibrational wavenumbers, cm⁻¹: 12, 20, 27, 33, 63, 85, 100, 141, 180, 228, 257, 279, 303, 345, 365, 408, 415, 446, 477, 546, 556, 576, 645, 674, 714, 728, 755, 766, 796, 836, 842, 847, 853, 932, 961, 966, 988, 990, 997, 1010, 1040, 1064, 1074, 1081, 1133, 1136, 1156, 1206, 1224, 1246, 1264, 1304, 1321, 1338, 1351, 1371, 1382, 1417, 1418, 1438, 1452, 1469, 1496, 1500, 1504, 1553, 1610, 1662, 1705, 1718, 3030, 3037, 3103, 3111, 3114, 3126, 3153, 3154, 3165, 3169, 3182, 3185, 3233, 3250
Zero-point energy: 633 kJ/mol
Entropy at 298.15 K (vibrations below 60 cm^-1 counted as 60): 535.0 J/(mol K)
Rotational constants (GHz): 1.431, 0.188, 0.179

## CC(C)[C@@H](N)C[N+](=O)[O-], C5H12N2O2

Vibrational wavenumbers, cm⁻¹: 29, 81, 106, 166, 220, 236, 260, 299, 310, 332, 397, 437, 506, 603, 673, 729, 842, 875, 925, 932, 947, 976, 995, 1029, 1070, 1146, 1184, 1214, 1217, 1286, 1314, 1356, 1364, 1393, 1407, 1408, 1426, 1433, 1475, 1496, 1505, 1516, 1523, 1601, 1669, 2966, 3023, 3032, 3041, 3104, 3107, 3111, 3116, 3129, 3184, 3507, 3592
Zero-point energy: 477 kJ/mol
Entropy at 298.15 K (vibrations below 60 cm^-1 counted as 60): 412.2 J/(mol K)
Rotational constants (GHz): 3.175, 0.871, 0.836

## NC/C=C/C=C/C=C/CF, C8H12FN

Vibrational wavenumbers, cm⁻¹: 34, 63, 77, 79, 134, 187, 195, 233, 273, 286, 359, 365, 450, 496, 558, 569, 793, 832, 859, 895, 933, 952, 984, 990, 1027, 1031, 1044, 1123, 1138, 1160, 1170, 1199, 1229, 1259, 1287, 1315, 1322, 1326, 1333, 1369, 1413, 1427, 1510, 1515, 1646, 1658, 1698, 1705, 2993, 3054, 3055, 3109, 3137, 3140, 3144, 3151, 3154, 3163, 3506, 3596
Zero-point energy: 489 kJ/mol
Entropy at 298.15 K (vibrations below 60 cm^-1 counted as 60): 447.9 J/(mol K)
Rotational constants (GHz): 7.986, 0.274, 0.272

## NC/C=C/C=C\C=C/CF, C8H12FN

Vibrational wavenumbers, cm⁻¹: 27, 46, 54, 87, 124, 177, 195, 243, 274, 286, 387, 446, 455, 511, 568, 691, 749, 804, 834, 867, 932, 962, 971, 997, 1004, 1013, 1040, 1052, 1105, 1142, 1165, 1190, 1247, 1266, 1273, 1296, 1325, 1339, 1382, 1417, 1425, 1483, 1509, 1514, 1622, 1658, 1690, 1698, 2992, 3055, 3057, 3124, 3151, 3154, 3162, 3171, 3185, 3192, 3506, 3596
Zero-point energy: 490 kJ/mol
Entropy at 298.15 K (vibrations below 60 cm^-1 counted as 60): 448.2 J/(mol K)
Rotational constants (GHz): 5.513, 0.322, 0.316